# Computed electron affinities of radicals (isolated molecules, 298.15 K, ±0.5 kcal/mol)

radical	anion	electron affinity (kcal/mol)
CC(C)(C)CNS(=O)(=O)[CH]N	CC(C)(C)CNS(=O)(=O)[CH-]N	35.2
N[C](C(=O)O)c1cccs1	N[C-](C(=O)O)c1cccs1	37.9
[CH2]S(=O)C(C=C)SC	C=CC(SC)S([CH2-])=O	44.2
C=C[C](SC)S(C)=O	C=C[C-](SC)S(C)=O	46.2
[CH2]C(=O)CC(=NC)OC	[CH2-]C(=O)CC(=NC)OC	48.3
C#CCC(C)[O]	C#CCC(C)[O-]	50.5
CC(C)(C)CNS(=O)(=O)C[NH]	CC(C)(C)CNS(=O)(=O)C[NH-]	51.1
[CH2]C(=O)Oc1oc(C(C)(C)C)cc1C(C)(C)C	[CH2-]C(=O)Oc1oc(C(C)(C)C)cc1C(C)(C)C	53.7
CN=C([CH]C(C)=O)OC	CN=C([CH-]C(C)=O)OC	55.4
[O]Cc1cc(Cl)cc(-c2ccccc2)n1	[O-]Cc1cc(Cl)cc(-c2ccccc2)n1	56.5
CC(=O)[CH]C(=N)O	CC(=O)[CH-]C(=N)O	63.9
C[C](C=O)C=O	C[C-](C=O)C=O	66.8
CC(C)(C)C[N]S(=O)(=O)CN	CC(C)(C)C[N-]S(=O)(=O)CN	71.3
[C]#CCC(C)O	[C-]#CCC(C)O	74.3
CC(=O)CC(=N)[O]	CC(=O)CC(=N)[O-]	74.4
NC(C([O])=O)c1cccs1	NC(C(=O)[O-])c1cccs1	88.0